Conformers, calculated (gas phase, atoms numbered as in the SMILES, hydrogens last, ±0.004 eV):

C=Cc1cc(F)ccc1O[C@]1(C)CCNC[C@]1(Br)CCO

{"conformer": "1", "shape": "C1-C2-C3-C4 -29°; C8-C9-O10-C11 81°; C9-O10-C11-C12 44°; C16-C17-C19-C20 171°; C17-C19-C20-O21 -172°; O10 on C11 axial; C12 on C11 equatorial; Br18 on C17 axial; C19 on C17 equatorial", "energy_above_the_lowest_ev": 0.000}
{"conformer": "2", "shape": "C1-C2-C3-C4 -28°; C8-C9-O10-C11 46°; C9-O10-C11-C12 30°; C16-C17-C19-C20 43°; C17-C19-C20-O21 -80°; O10 on C11 axial; C12 on C11 equatorial; Br18 on C17 axial; C19 on C17 equatorial", "energy_above_the_lowest_ev": 0.009}
{"conformer": "3", "shape": "C1-C2-C3-C4 29°; C8-C9-O10-C11 -85°; C9-O10-C11-C12 20°; C16-C17-C19-C20 163°; C17-C19-C20-O21 111°; O10 on C11 axial; C12 on C11 equatorial; Br18 on C17 axial; C19 on C17 equatorial", "energy_above_the_lowest_ev": 0.064}
{"conformer": "4", "shape": "C1-C2-C3-C4 36°; C8-C9-O10-C11 -78°; C9-O10-C11-C12 40°; C16-C17-C19-C20 -78°; C17-C19-C20-O21 53°; O10 on C11 axial; C12 on C11 equatorial; Br18 on C17 axial; C19 on C17 equatorial", "energy_above_the_lowest_ev": 0.083}
{"conformer": "5", "shape": "C1-C2-C3-C4 -29°; C8-C9-O10-C11 101°; C9-O10-C11-C12 98°; C16-C17-C19-C20 180°; C17-C19-C20-O21 -165°; O10 on C11 axial; C12 on C11 equatorial; Br18 on C17 axial; C19 on C17 equatorial", "energy_above_the_lowest_ev": 0.200}

C=Cc1cc(F)ccc1O[C@]1(C)CCNC[C@@]1(Br)CCO

{"conformer": "1", "shape": "C1-C2-C3-C4 -26°; C8-C9-O10-C11 88°; C9-O10-C11-C12 96°; C16-C17-C19-C20 -173°; C17-C19-C20-O21 -75°; O10 on C11 equatorial; C12 on C11 axial; Br18 on C17 axial; C19 on C17 equatorial", "energy_above_the_lowest_ev": 0.000}
{"conformer": "2", "shape": "C1-C2-C3-C4 28°; C8-C9-O10-C11 -83°; C9-O10-C11-C12 15°; C16-C17-C19-C20 -58°; C17-C19-C20-O21 75°; O10 on C11 axial; C12 on C11 equatorial; Br18 on C17 equatorial; C19 on C17 axial", "energy_above_the_lowest_ev": 0.084}
{"conformer": "3", "shape": "C1-C2-C3-C4 -30°; C8-C9-O10-C11 56°; C9-O10-C11-C12 30°; C16-C17-C19-C20 -69°; C17-C19-C20-O21 168°; O10 on C11 equatorial; C12 on C11 axial; Br18 on C17 axial; C19 on C17 equatorial", "energy_above_the_lowest_ev": 0.085}
{"conformer": "4", "shape": "C1-C2-C3-C4 -21°; C8-C9-O10-C11 87°; C9-O10-C11-C12 91°; C16-C17-C19-C20 -178°; C17-C19-C20-O21 -95°; O10 on C11 equatorial; C12 on C11 axial; Br18 on C17 axial; C19 on C17 equatorial", "energy_above_the_lowest_ev": 0.141}

C=Cc1cc(N(C)C)c(S)c(N(C)C)c1

{"conformer": "1", "shape": "C1-C2-C3-C4 175°; C4-C5-N6-C7 -22°; C5-C9-S10-H26 -167°; C9-C11-N12-C13 -154°", "energy_above_the_lowest_ev": 0.000}
{"conformer": "2", "shape": "C1-C2-C3-C4 -173°; C4-C5-N6-C7 -29°; C5-C9-S10-H26 167°; C9-C11-N12-C13 -81°", "energy_above_the_lowest_ev": 0.018}
{"conformer": "3", "shape": "C1-C2-C3-C4 -169°; C4-C5-N6-C7 25°; C5-C9-S10-H26 -179°; C9-C11-N12-C13 -117°", "energy_above_the_lowest_ev": 0.059}
{"conformer": "4", "shape": "C1-C2-C3-C4 4°; C4-C5-N6-C7 101°; C5-C9-S10-H26 162°; C9-C11-N12-C13 153°", "energy_above_the_lowest_ev": 0.178}

C=Cc1cc(N(C)C2(N)CC2)ccn1

{"conformer": "1", "shape": "C1-C2-C3-C4 -180°; C4-C5-N6-C7 -163°; C5-N6-C8-N9 -70°; N6-C8-N9-H22 57°", "energy_above_the_lowest_ev": 0.000}
{"conformer": "2", "shape": "C1-C2-C3-C4 -179°; C4-C5-N6-C7 17°; C5-N6-C8-N9 -70°; N6-C8-N9-H22 -61°", "energy_above_the_lowest_ev": 0.003}
{"conformer": "3", "shape": "C1-C2-C3-C4 8°; C4-C5-N6-C7 -163°; C5-N6-C8-N9 -69°; N6-C8-N9-H22 -62°", "energy_above_the_lowest_ev": 0.032}
{"conformer": "4", "shape": "C1-C2-C3-C4 -7°; C4-C5-N6-C7 16°; C5-N6-C8-N9 -69°; N6-C8-N9-H22 -62°", "energy_above_the_lowest_ev": 0.038}

C=Cc1cc(N(O)C(C)(C)C)c(OC)c(SCSC)c1C(=O)CF

{"conformer": "1", "shape": "C1-C2-C3-C4 -26°; C4-C5-N6-O7 -30°; C5-N6-O7-H29 -116°; C5-N6-C8-C9 176°; C5-C12-O13-C14 -82°", "energy_above_the_lowest_ev": 0.000}
{"conformer": "2", "shape": "C1-C2-C3-C4 -27°; C4-C5-N6-O7 32°; C5-N6-O7-H29 114°; C5-N6-C8-C9 -175°; C5-C12-O13-C14 85°", "energy_above_the_lowest_ev": 0.063}
{"conformer": "3", "shape": "C1-C2-C3-C4 -25°; C4-C5-N6-O7 -31°; C5-N6-O7-H29 -116°; C5-N6-C8-C9 175°; C5-C12-O13-C14 -83°", "energy_above_the_lowest_ev": 0.113}
{"conformer": "4", "shape": "C1-C2-C3-C4 133°; C4-C5-N6-O7 -31°; C5-N6-O7-H29 -113°; C5-N6-C8-C9 174°; C5-C12-O13-C14 -88°", "energy_above_the_lowest_ev": 0.223}
{"conformer": "5", "shape": "C1-C2-C3-C4 -25°; C4-C5-N6-O7 114°; C5-N6-O7-H29 78°; C5-N6-C8-C9 -172°; C5-C12-O13-C14 -79°", "energy_above_the_lowest_ev": 0.223}

C=Cc1cc(/N=N/c2ccc(C#N)c(F)n2)cnc1S(N)(=O)=O

{"conformer": "1", "shape": "C1-C2-C3-C4 -28°; C4-C5-N6-N7 2°; N6-N7-C8-C9 -13°; N18-C19-S20-N21 -1°; C19-S20-N21-H31 63°", "energy_above_the_lowest_ev": 0.000}
{"conformer": "2", "shape": "C1-C2-C3-C4 28°; C4-C5-N6-N7 -172°; N6-N7-C8-C9 18°; N18-C19-S20-N21 -2°; C19-S20-N21-H31 63°", "energy_above_the_lowest_ev": 0.032}
{"conformer": "3", "shape": "C1-C2-C3-C4 -26°; C4-C5-N6-N7 7°; N6-N7-C8-C9 -160°; N18-C19-S20-N21 3°; C19-S20-N21-H31 65°", "energy_above_the_lowest_ev": 0.040}
{"conformer": "4", "shape": "C1-C2-C3-C4 26°; C4-C5-N6-N7 -170°; N6-N7-C8-C9 -166°; N18-C19-S20-N21 1°; C19-S20-N21-H31 64°", "energy_above_the_lowest_ev": 0.065}
{"conformer": "5", "shape": "C1-C2-C3-C4 34°; C4-C5-N6-N7 -171°; N6-N7-C8-C9 21°; N18-C19-S20-N21 -116°; C19-S20-N21-H31 -122°", "energy_above_the_lowest_ev": 0.198}